# Vibrations, computed (gas phase, harmonic)

## C=C/C=C(/COC)C(=O)CC(=O)O, C9H12O4

Harmonic vibrations (cm^-1): 23, 30, 62, 75, 81, 117, 136, 159, 188, 223, 247, 278, 335, 393, 412, 427, 471, 518, 529, 592, 644, 670, 698, 717, 798, 909, 924, 941, 947, 964, 973, 1030, 1047, 1115, 1145, 1157, 1166, 1187, 1218, 1228, 1268, 1301, 1308, 1319, 1376, 1392, 1403, 1459, 1462, 1480, 1499, 1506, 1519, 1631, 1677, 1740, 1811, 3004, 3016, 3064, 3068, 3103, 3126, 3141, 3145, 3146, 3221, 3246, 3767
Zero-point energy: 526.2 kJ/mol
Entropy at 298.15 K (vibrations below 60 cm^-1 counted as 60): 501.3 J/(mol K)
Rotational constants (GHz): 0.909, 0.573, 0.432

## C=C(C)C(O)(O)CC(N)=O, C6H11NO3

Harmonic vibrations (cm^-1): 51, 68, 90, 154, 178, 235, 288, 320, 323, 347, 376, 407, 455, 517, 526, 543, 589, 608, 689, 704, 752, 827, 895, 930, 939, 944, 1016, 1030, 1072, 1080, 1124, 1140, 1249, 1292, 1311, 1363, 1413, 1420, 1441, 1472, 1484, 1492, 1502, 1633, 1703, 1744, 3042, 3079, 3109, 3136, 3138, 3154, 3248, 3602, 3608, 3746, 3820
Zero-point energy: 457.1 kJ/mol
Entropy at 298.15 K (vibrations below 60 cm^-1 counted as 60): 429.0 J/(mol K)
Rotational constants (GHz): 2.444, 0.862, 0.802

## CO[C@@H]1CCSC1, C5H10OS

Harmonic vibrations (cm^-1): 70, 116, 174, 214, 312, 372, 438, 524, 661, 704, 744, 841, 899, 907, 947, 982, 1041, 1060, 1122, 1153, 1168, 1188, 1212, 1250, 1256, 1308, 1336, 1355, 1387, 1472, 1479, 1488, 1496, 1505, 1516, 2999, 3004, 3058, 3059, 3071, 3081, 3115, 3128, 3140, 3142
Zero-point energy: 385.8 kJ/mol
Entropy at 298.15 K (vibrations below 60 cm^-1 counted as 60): 359.8 J/(mol K)
Rotational constants (GHz): 3.846, 1.646, 1.415

## CC(C)[C@@H]1C(=O)OC[C@@H]1[C@@H]1CO1, C9H14O3

Harmonic vibrations (cm^-1): 61, 74, 104, 135, 169, 188, 226, 241, 265, 309, 330, 342, 397, 434, 510, 564, 620, 731, 743, 807, 860, 870, 895, 933, 942, 955, 979, 999, 1025, 1035, 1080, 1110, 1136, 1149, 1166, 1178, 1183, 1207, 1214, 1242, 1255, 1284, 1296, 1308, 1336, 1347, 1390, 1405, 1406, 1424, 1470, 1494, 1501, 1511, 1526, 1529, 1537, 1843, 2997, 3028, 3031, 3038, 3059, 3094, 3099, 3107, 3110, 3119, 3130, 3144, 3159, 3206
Zero-point energy: 583.7 kJ/mol
Entropy at 298.15 K (vibrations below 60 cm^-1 counted as 60): 446.3 J/(mol K)
Rotational constants (GHz): 1.180, 0.862, 0.579

## Nc1ccc(CSSCOC(F)(F)F)cc1, C9H10F3NOS2

Harmonic vibrations (cm^-1): 17, 30, 42, 47, 66, 92, 132, 150, 182, 232, 269, 289, 303, 328, 374, 400, 418, 438, 448, 485, 525, 532, 606, 607, 624, 650, 667, 672, 745, 768, 781, 830, 842, 857, 873, 889, 942, 952, 970, 1033, 1067, 1087, 1141, 1159, 1187, 1199, 1229, 1234, 1265, 1286, 1311, 1315, 1343, 1358, 1375, 1464, 1474, 1480, 1559, 1630, 1657, 1674, 3054, 3068, 3120, 3153, 3170, 3172, 3185, 3190, 3572, 3676
Zero-point energy: 490.2 kJ/mol
Entropy at 298.15 K (vibrations below 60 cm^-1 counted as 60): 537.5 J/(mol K)
Rotational constants (GHz): 0.480, 0.385, 0.264